# Isomers (computed, gas phase, 298.15 K)

## C17H30N4O2 (±1 kcal/mol)

isomer,ΔH relative to the lowest isomer listed (kcal/mol)
CC(C)(C)[C@@H]1CN(C(N)=O)C[C@@H]1NC(=O)[C@@H]1NCC[C@H]2CC[C@H]21,0.0
NC(=O)[C@@H]1C[C@@H]2CCC[C@H]2[C@@H](CN[C@@H]2NC[C@@H]3NCC[C@@H]3O2)C1,9.2
CN[C@@]12CCCC[C@@H]1OCC[C@@H]2C(=O)N[C@@H]1NC[C@@H]2CC[C@@H]2N1,30.6

## C7H15NO2S (±0.2 kcal/mol)

isomer,ΔH relative to the lowest isomer listed (kcal/mol)
C[S@@](=O)C/C(=N\O)C(C)(C)C,0.0
C[S@@](=O)C/C(=N/O)C(C)(C)C,2.7

## C10H17NO2 (±0.2 kcal/mol)

isomer,ΔH relative to the lowest isomer listed (kcal/mol)
CC(=O)N[C@@H]1CCC[C@H]2CC[C@]21O,0.0
CC(=O)N[C@@H]1CCC[C@@H]2CC[C@@]21O,0.6
CC(=O)N[C@@H]1CCC[C@@H]2CC[C@]21O,8.5
CC(=O)N[C@@H]1CCC[C@H]2CC[C@@]21O,9.9

## C6H8ClNO (±0.19 kcal/mol)

isomer,ΔH relative to the lowest isomer listed (kcal/mol)
N#C[C@@H](Cl)CC[C@H]1CO1,0.0
N#C[C@@H](Cl)CC[C@@H]1CO1,0.3

## C8H11N3O2 (±0.2 kcal/mol)

isomer,ΔH relative to the lowest isomer listed (kcal/mol)
CCO[C@@]1(C#CN)CNO[C@@H]1C#N,0.0
CCO[C@@]1(C#CN)CNO[C@H]1C#N,0.3

## C9H14O3 (±0.2 kcal/mol)

isomer,ΔH relative to the lowest isomer listed (kcal/mol)
COC/C(=C/C(=O)OC)C1CC1,0.0
COC/C(=C\C(=O)OC)C1CC1,0.1

## C5H12S (±0.3 kcal/mol)

isomer,ΔH relative to the lowest isomer listed (kcal/mol)
CC[C@@H](C)CS,0.0
CCCCCS,1.3

## C9H10O (±0.5 kcal/mol)

isomer,ΔH relative to the lowest isomer listed (kcal/mol)
CCc1ccccc1C=O,0.0
C=Cc1ccccc1CO,14.1
Oc1ccccc1C1CC1,15.2